Computed tautomeric equilibria (gas phase, 298.15 K, ±0.02 eV)

tautomer A                 tautomer B                 ΔH (A to B) (eV)  ΔG (A to B) (eV)
C=C(O)N1CCC(Cl)CC1         CC(=O)N1CCC(Cl)CC1         -1.043            -1.054
C=C(O)N1CCC(S)CC1          CC(=O)N1CCC(S)CC1          -1.040            -1.055
C=C(O)N1CCCCC1             CC(=O)N1CCCCC1             -1.043            -1.067
CC(O)=NC1CCN(Br)CC1        CC(=O)NC1CCN(Br)CC1        -0.628            -0.660
C=C(O)NC1CCN(Br)CC1        CC(=O)NC1CCN(Br)CC1        -1.069            -1.109
CC(O)=NC1CCN(C(C)(C)C)CC1  CC(=O)NC1CCN(C(C)(C)C)CC1  -0.671            -0.705
C=C(O)NC1CCN(C(C)(C)C)CC1  CC(=O)NC1CCN(C(C)(C)C)CC1  -1.087            -1.130
C=C(O)NC1CCN(C(F)(F)F)CC1  CC(=O)NC1CCN(C(F)(F)F)CC1  -1.116            -1.158
CC(O)=NC1CCN(C(F)(F)F)CC1  CC(=O)NC1CCN(C(F)(F)F)CC1  -0.631            -0.672
C=C(O)NC1CCN(C(=N)O)CC1    CC(=O)NC1CCN(C(N)=O)CC1    -1.858            -1.887
C=C(O)NC1CCN(C(N)=O)CC1    CC(=O)NC1CCN(C(N)=O)CC1    -1.113            -1.141
CC(O)=NC1CCN(C(=N)O)CC1    CC(=O)NC1CCN(C(N)=O)CC1    -1.310            -1.340
CC(=O)NC1CCN(C(=N)O)CC1    CC(=O)NC1CCN(C(N)=O)CC1    -0.679            -0.673
CC(O)=NC1CCN(C)CC1         CC(=O)NC1CCN(C)CC1         -0.635            -0.669
C=C(O)NC1CCN(C)CC1         CC(=O)NC1CCN(C)CC1         -1.075            -1.116